**Bond lengths and angles (computed, isolated molecules, atoms numbered as in the SMILES, hydrogens last)**

C=CO[C@H](/C=C\C1CCC1)c1ccco1:

bond,length (Å)
C1=C2,1.333
C2-O3,1.355
O3-C4,1.431
C4-C5,1.510
C5=C6,1.335
C6-C7,1.486
C7-C8,1.548
C8-C9,1.543
C9-C10,1.543
C4-C11,1.487
C11:C12,1.357
C12:C13,1.432
C13:C14,1.355
C14:O15,1.358
C10-C7,1.552
O15:C11,1.360
C1-H16,1.078
C1-H17,1.078
C2-H18,1.081
C4-H19,1.094
C5-H20,1.084
C6-H21,1.087
C7-H22,1.086
C8-H23,1.091
C8-H24,1.088
C9-H25,1.087
C9-H26,1.089
C10-H27,1.088
C10-H28,1.091
C12-H29,1.076
C13-H30,1.075
C14-H31,1.074

angle,value (degrees)
C1-C2-O3,128.4
C2-O3-C4,116.4
O3-C4-C5,113.8
O3-C4-C11,107.3
C5-C4-C11,112.5
C4-C5-C6,127.0
C5-C6-C7,128.1
C6-C7-C8,118.0
C6-C7-C10,118.1
C8-C7-C10,87.4
C7-C8-C9,88.3
C8-C9-C10,87.9
C9-C10-C7,88.2
C4-C11-C12,131.9

C=CO[C@H](/C=C\[C@H]1CO1)C(F)F:

bond,length (Å)
C1=C2,1.332
C2-O3,1.360
O3-C4,1.415
C4-C5,1.501
C5=C6,1.334
C6-C7,1.471
C7-C8,1.465
C8-O9,1.425
C4-C10,1.519
C10-F11,1.357
C10-F12,1.352
O9-C7,1.437
C1-H13,1.078
C1-H14,1.078
C2-H15,1.080
C4-H16,1.094
C5-H17,1.083
C6-H18,1.083
C7-H19,1.083
C8-H20,1.082
C8-H21,1.083
C10-H22,1.089

angle,value (degrees)
C1-C2-O3,127.9
C2-O3-C4,116.6
O3-C4-C5,111.1
O3-C4-C10,104.4
C5-C4-C10,111.9
C4-C5-C6,125.7
C5-C6-C7,125.8
C6-C7-C8,120.1
C6-C7-O9,114.9
C8-C7-O9,58.8
C7-C8-O9,59.6
C8-O9-C7,61.6
C4-C10-F11,109.0
C4-C10-F12,109.7

C=CO[C@H](/C=C/[C@@H]1CO1)C1CC1:

bond,length (Å)
C1=C2,1.334
C2-O3,1.356
O3-C4,1.428
C4-C5,1.501
C5=C6,1.330
C6-C7,1.478
C7-C8,1.468
C8-O9,1.428
C4-C10,1.509
C10-C11,1.499
C11-C12,1.503
O9-C7,1.425
C12-C10,1.503
C1-H13,1.078
C1-H14,1.078
C2-H15,1.081
C4-H16,1.095
C5-H17,1.084
C6-H18,1.084
C7-H19,1.085
C8-H20,1.083
C8-H21,1.082
C10-H22,1.081
C11-H23,1.080
C11-H24,1.079
C12-H25,1.079
C12-H26,1.079

angle,value (degrees)
C1-C2-O3,128.5
C2-O3-C4,117.3
O3-C4-C5,112.3
O3-C4-C10,105.6
C5-C4-C10,113.6
C4-C5-C6,124.1
C5-C6-C7,123.1
C6-C7-C8,121.3
C6-C7-O9,116.9
C8-C7-O9,59.1
C7-C8-O9,58.9
C8-O9-C7,61.9
C4-C10-C11,120.5
C4-C10-C12,121.6

C=CO[C@H](/C=C\[C@@H]1CO1)C1CC1:

bond,length (Å)
C1=C2,1.334
C2-O3,1.354
O3-C4,1.430
C4-C5,1.501
C5=C6,1.334
C6-C7,1.473
C7-C8,1.467
C8-O9,1.425
C4-C10,1.500
C10-C11,1.499
C11-C12,1.504
O9-C7,1.437
C12-C10,1.500
C1-H13,1.077
C1-H14,1.078
C2-H15,1.081
C4-H16,1.093
C5-H17,1.084
C6-H18,1.084
C7-H19,1.083
C8-H20,1.083
C8-H21,1.082
C10-H22,1.081
C11-H23,1.079
C11-H24,1.080
C12-H25,1.081
C12-H26,1.078

angle,value (degrees)
C1-C2-O3,128.7
C2-O3-C4,117.3
O3-C4-C5,110.1
O3-C4-C10,106.7
C5-C4-C10,111.0
C4-C5-C6,126.9
C5-C6-C7,126.2
C6-C7-C8,120.1
C6-C7-O9,115.3
C8-C7-O9,58.8
C7-C8-O9,59.6
C8-O9-C7,61.7
C4-C10-C11,118.6
C4-C10-C12,117.9

C=CO[C@H](/C=C/[C@H]1CO1)CC:

bond,length (Å)
C1=C2,1.333
C2-O3,1.355
O3-C4,1.425
C4-C5,1.499
C5=C6,1.330
C6-C7,1.479
C7-C8,1.468
C8-O9,1.429
C4-C10,1.522
C10-C11,1.521
O9-C7,1.425
C1-H12,1.078
C1-H13,1.078
C2-H14,1.081
C4-H15,1.097
C5-H16,1.084
C6-H17,1.083
C7-H18,1.085
C8-H19,1.082
C8-H20,1.083
C10-H21,1.091
C10-H22,1.092
C11-H23,1.088
C11-H24,1.089
C11-H25,1.090

angle,value (degrees)
C1-C2-O3,128.4
C2-O3-C4,117.6
O3-C4-C5,112.7
O3-C4-C10,106.5
C5-C4-C10,111.3
C4-C5-C6,124.8
C5-C6-C7,122.9
C6-C7-C8,121.3
C6-C7-O9,116.9
C8-C7-O9,59.2
C7-C8-O9,58.9
C8-O9-C7,61.9
C4-C10-C11,112.6

C=CO[C@H](/C=C\[C@H]1CO1)CC:

bond,length (Å)
C1=C2,1.334
C2-O3,1.355
O3-C4,1.431
C4-C5,1.501
C5=C6,1.334
C6-C7,1.482
C7-C8,1.466
C8-O9,1.430
C4-C10,1.521
C10-C11,1.521
O9-C7,1.428
C1-H12,1.078
C1-H13,1.078
C2-H14,1.081
C4-H15,1.089
C5-H16,1.085
C6-H17,1.085
C7-H18,1.086
C8-H19,1.082
C8-H20,1.083
C10-H21,1.091
C10-H22,1.092
C11-H23,1.089
C11-H24,1.090
C11-H25,1.088

angle,value (degrees)
C1-C2-O3,128.2
C2-O3-C4,116.9
O3-C4-C5,109.2
O3-C4-C10,106.2
C5-C4-C10,110.6
C4-C5-C6,128.2
C5-C6-C7,127.7
C6-C7-C8,121.1
C6-C7-O9,118.8
C8-C7-O9,59.2
C7-C8-O9,59.1
C8-O9-C7,61.7
C4-C10-C11,112.5